Computed isomers (gas phase, 298.15 K)

C6H6F4O3 (±0.2 kcal/mol):

isomer,enthalpy above the lowest of these (kcal/mol)
O=C(/C=C/CF)OCOC(F)(F)F,0.3
O=C(/C=C\CF)OCOC(F)(F)F,0.0

C4H4ClNO2 (±0.18 kcal/mol):

isomer,enthalpy above the lowest of these (kcal/mol)
O=C(O)/N=C\C=C/Cl,2.1
O=C(O)/N=C/C=C\Cl,0.7
O=C(O)/N=C\C=C\Cl,1.7
O=C(O)/N=C/C=C/Cl,0.0

C8H12ClN (±0.5 kcal/mol):

isomer,enthalpy above the lowest of these (kcal/mol)
C#C[C@]1(Cl)CC[C@H](C)[C@H]1N,17.7
N#CCC[C@H](Cl)C1CCC1,0.0
NC[C@@H]1C=C[C@H](CCl)C=C1,2.5
N#C[C@H](Cl)CCC1CCC1,8.3
C#CCCN(C)/C=C/CCl,42.7
C=CC/C=C\N[C@H](Cl)C=C,24.4

C11H13Cl2F3N4O3 (±0.3 kcal/mol):

isomer,enthalpy above the lowest of these (kcal/mol)
CC(=O)N[C@H](CN(C)[C@@H](Cl)C(=O)CC(F)(F)F)c1onnc1Cl,0.3
CC(=O)N[C@H](CN(C)[C@H](Cl)C(=O)CC(F)(F)F)c1onnc1Cl,0.0

C10H15N5O4S (±0.3 kcal/mol):

isomer,enthalpy above the lowest of these (kcal/mol)
COC[C@](C#N)(c1nnon1)S(=O)(=O)[C@@H]1CCCNC1,0.3
COC[C@](C#N)(c1nnon1)S(=O)(=O)[C@H]1CCCNC1,0.0

C11H13BrO2 (±0.6 kcal/mol):

isomer,enthalpy above the lowest of these (kcal/mol)
CC(=O)OC[C@H](Br)Cc1ccccc1,7.7
CC(=O)C[C@H](Br)COc1ccccc1,25.9
COC(=O)[C@H](Br)Cc1ccc(C)cc1,11.3
O=C(O)C[C@H](Br)CCc1ccccc1,0.0

C5H12ClNO (±0.4 kcal/mol):

isomer,enthalpy above the lowest of these (kcal/mol)
COC[C@H](Cl)N(C)C,17.5
NCC[C@H](CO)CCl,0.0
CN(C)C[C@H](Cl)CO,8.9
CN(C)COCCCl,18.0

C15H28N3O3P (±0.3 kcal/mol):

isomer,enthalpy above the lowest of these (kcal/mol)
CCO[C@H](NC)[P@@](CC(C)(C)C)[C@@H]1CCOc2nnoc2C1,0.9
CCO[C@H](NC)[P@@](CC(C)(C)C)[C@H]1CCOc2nnoc2C1,0.3
CCO[C@H](NC)[P@](CC(C)(C)C)[C@@H]1CCOc2nnoc2C1,1.5
CCO[C@H](NC)[P@](CC(C)(C)C)[C@H]1CCOc2nnoc2C1,0.0